**Calculated effects of one substituent (gas phase, 298.15 K, machine-learned potential, ±2 kJ/mol)**

**Deprotonation enthalpy**

{"substituent": "nitro", "molecule": "NC(C(=O)NCC(=O)O)[N+](=O)[O-]", "product": "N[C-](C(=O)NCC(=O)O)[N+](=O)[O-]", "deprotonation_enthalpy_kj_per_mol": 1357}
{"substituent": "formyl", "molecule": "NC(C=O)C(=O)NCC(=O)O", "product": "N[C-](C=O)C(=O)NCC(=O)O", "deprotonation_enthalpy_kj_per_mol": 1357}
{"substituent": "carboxy", "molecule": "NC(C(=O)O)C(=O)NCC(=O)O", "product": "N[C-](C(=O)O)C(=O)NCC(=O)O", "deprotonation_enthalpy_kj_per_mol": 1366}
{"substituent": "cyano", "molecule": "N#CC(N)C(=O)NCC(=O)O", "product": "N#C[C-](N)C(=O)NCC(=O)O", "deprotonation_enthalpy_kj_per_mol": 1369}
{"substituent": "acetyl", "molecule": "CC(=O)C(N)C(=O)NCC(=O)O", "product": "CC(=O)[C-](N)C(=O)NCC(=O)O", "deprotonation_enthalpy_kj_per_mol": 1383}
{"substituent": "4-pyridyl", "molecule": "NC(C(=O)NCC(=O)O)c1ccncc1", "product": "N[C-](C(=O)NCC(=O)O)c1ccncc1", "deprotonation_enthalpy_kj_per_mol": 1392}
{"substituent": "carbamoyl", "molecule": "NC(=O)C(N)C(=O)NCC(=O)O", "product": "NC(=O)[C-](N)C(=O)NCC(=O)O", "deprotonation_enthalpy_kj_per_mol": 1397}
{"substituent": "methoxycarbonyl", "molecule": "COC(=O)C(N)C(=O)NCC(=O)O", "product": "COC(=O)[C-](N)C(=O)NCC(=O)O", "deprotonation_enthalpy_kj_per_mol": 1402}
{"substituent": "methylsulfonyl", "molecule": "CS(=O)(=O)C(N)C(=O)NCC(=O)O", "product": "CS(=O)(=O)[C-](N)C(=O)NCC(=O)O", "deprotonation_enthalpy_kj_per_mol": 1406}
{"substituent": "vinyl", "molecule": "C=CC(N)C(=O)NCC(=O)O", "product": "C=C[C-](N)C(=O)NCC(=O)O", "deprotonation_enthalpy_kj_per_mol": 1415}
{"substituent": "trifluoromethyl", "molecule": "NC(C(=O)NCC(=O)O)C(F)(F)F", "product": "N[C-](C(=O)NCC(=O)O)C(F)(F)F", "deprotonation_enthalpy_kj_per_mol": 1419}
{"substituent": "phenyl", "molecule": "NC(C(=O)NCC(=O)O)c1ccccc1", "product": "N[C-](C(=O)NCC(=O)O)c1ccccc1", "deprotonation_enthalpy_kj_per_mol": 1435}
{"substituent": "ethynyl", "molecule": "C#CC(N)C(=O)NCC(=O)O", "product": "C#C[C-](N)C(=O)NCC(=O)O", "deprotonation_enthalpy_kj_per_mol": 1435}
{"substituent": "mercapto", "molecule": "NC(S)C(=O)NCC(=O)O", "product": "N[C-](S)C(=O)NCC(=O)O", "deprotonation_enthalpy_kj_per_mol": 1441}
{"substituent": "methylthio", "molecule": "CSC(N)C(=O)NCC(=O)O", "product": "CS[C-](N)C(=O)NCC(=O)O", "deprotonation_enthalpy_kj_per_mol": 1443}
{"substituent": "chloro", "molecule": "NC(Cl)C(=O)NCC(=O)O", "product": "N[C-](Cl)C(=O)NCC(=O)O", "deprotonation_enthalpy_kj_per_mol": 1458}
{"substituent": "benzyl", "molecule": "NC(Cc1ccccc1)C(=O)NCC(=O)O", "product": "N[C-](Cc1ccccc1)C(=O)NCC(=O)O", "deprotonation_enthalpy_kj_per_mol": 1462}
{"substituent": "methoxymethyl", "molecule": "COCC(N)C(=O)NCC(=O)O", "product": "COC[C-](N)C(=O)NCC(=O)O", "deprotonation_enthalpy_kj_per_mol": 1467}
{"substituent": "hydroxymethyl", "molecule": "NC(CO)C(=O)NCC(=O)O", "product": "N[C-](CO)C(=O)NCC(=O)O", "deprotonation_enthalpy_kj_per_mol": 1468}
{"substituent": "acetamido", "molecule": "CC(=O)NC(N)C(=O)NCC(=O)O", "product": "CC(=O)N[C-](N)C(=O)NCC(=O)O", "deprotonation_enthalpy_kj_per_mol": 1472}
{"substituent": "hydroxy", "molecule": "NC(O)C(=O)NCC(=O)O", "product": "N[C-](O)C(=O)NCC(=O)O", "deprotonation_enthalpy_kj_per_mol": 1478}
{"substituent": "aminomethyl", "molecule": "NCC(N)C(=O)NCC(=O)O", "product": "NC[C-](N)C(=O)NCC(=O)O", "deprotonation_enthalpy_kj_per_mol": 1488}
{"substituent": "tert-butyl", "molecule": "CC(C)(C)C(N)C(=O)NCC(=O)O", "product": "CC(C)(C)[C-](N)C(=O)NCC(=O)O", "deprotonation_enthalpy_kj_per_mol": 1488}
{"substituent": "dimethylamino", "molecule": "CN(C)C(N)C(=O)NCC(=O)O", "product": "CN(C)[C-](N)C(=O)NCC(=O)O", "deprotonation_enthalpy_kj_per_mol": 1490}
{"substituent": "2-oxopropyl", "molecule": "CC(=O)CC(N)C(=O)NCC(=O)O", "product": "CC(=O)C[C-](N)C(=O)NCC(=O)O", "deprotonation_enthalpy_kj_per_mol": 1504}
{"substituent": "acetoxy", "molecule": "CC(=O)OC(N)C(=O)NCC(=O)O", "product": "CC(=O)O[C-](N)C(=O)NCC(=O)O", "deprotonation_enthalpy_kj_per_mol": 1555}
{"substituent": "cyclopropyl", "molecule": "NC(C(=O)NCC(=O)O)C1CC1", "product": "N[C-](C(=O)NCC(=O)O)C1CC1", "deprotonation_enthalpy_kj_per_mol": 1557}

{"substituent": "cyano", "molecule": "N#CC(O)C(=O)OCC(N)=O", "product": "N#CC([O-])C(=O)OCC(N)=O", "deprotonation_enthalpy_kj_per_mol": 1389}
{"substituent": "fluoro", "molecule": "NC(=O)COC(=O)C(O)F", "product": "NC(=O)COC(=O)C([O-])F", "deprotonation_enthalpy_kj_per_mol": 1397}
{"substituent": "trifluoromethyl", "molecule": "NC(=O)COC(=O)C(O)C(F)(F)F", "product": "NC(=O)COC(=O)C([O-])C(F)(F)F", "deprotonation_enthalpy_kj_per_mol": 1400}
{"substituent": "hydroxy", "molecule": "NC(=O)COC(=O)C(O)O", "product": "NC(=O)COC(=O)C([O-])O", "deprotonation_enthalpy_kj_per_mol": 1414}
{"substituent": "formyl", "molecule": "NC(=O)COC(=O)C(O)C=O", "product": "NC(=O)COC(=O)C([O-])C=O", "deprotonation_enthalpy_kj_per_mol": 1416}
{"substituent": "acetamido", "molecule": "CC(=O)NC(O)C(=O)OCC(N)=O", "product": "CC(=O)NC([O-])C(=O)OCC(N)=O", "deprotonation_enthalpy_kj_per_mol": 1419}
{"substituent": "ethynyl", "molecule": "C#CC(O)C(=O)OCC(N)=O", "product": "C#CC([O-])C(=O)OCC(N)=O", "deprotonation_enthalpy_kj_per_mol": 1425}
{"substituent": "methoxycarbonyl", "molecule": "COC(=O)C(O)C(=O)OCC(N)=O", "product": "COC(=O)C([O-])C(=O)OCC(N)=O", "deprotonation_enthalpy_kj_per_mol": 1432}
{"substituent": "vinyl", "molecule": "C=CC(O)C(=O)OCC(N)=O", "product": "C=CC([O-])C(=O)OCC(N)=O", "deprotonation_enthalpy_kj_per_mol": 1437}
{"substituent": "tert-butyl", "molecule": "CC(C)(C)C(O)C(=O)OCC(N)=O", "product": "CC(C)(C)C([O-])C(=O)OCC(N)=O", "deprotonation_enthalpy_kj_per_mol": 1439}
{"substituent": "carbamoyl", "molecule": "NC(=O)COC(=O)C(O)C(N)=O", "product": "NC(=O)COC(=O)C([O-])C(N)=O", "deprotonation_enthalpy_kj_per_mol": 1443}
{"substituent": "dimethylamino", "molecule": "CN(C)C(O)C(=O)OCC(N)=O", "product": "CN(C)C([O-])C(=O)OCC(N)=O", "deprotonation_enthalpy_kj_per_mol": 1444}
{"substituent": "benzyl", "molecule": "NC(=O)COC(=O)C(O)Cc1ccccc1", "product": "NC(=O)COC(=O)C([O-])Cc1ccccc1", "deprotonation_enthalpy_kj_per_mol": 1447}
{"substituent": "methyl", "molecule": "CC(O)C(=O)OCC(N)=O", "product": "CC([O-])C(=O)OCC(N)=O", "deprotonation_enthalpy_kj_per_mol": 1447}
{"substituent": "isopropyl", "molecule": "CC(C)C(O)C(=O)OCC(N)=O", "product": "CC(C)C([O-])C(=O)OCC(N)=O", "deprotonation_enthalpy_kj_per_mol": 1450}
{"substituent": "H", "molecule": "NC(=O)COC(=O)CO", "product": "NC(=O)COC(=O)C[O-]", "deprotonation_enthalpy_kj_per_mol": 1453}
{"substituent": "hydroxymethyl", "molecule": "NC(=O)COC(=O)C(O)CO", "product": "NC(=O)COC(=O)C([O-])CO", "deprotonation_enthalpy_kj_per_mol": 1454}
{"substituent": "aminomethyl", "molecule": "NCC(O)C(=O)OCC(N)=O", "product": "NCC([O-])C(=O)OCC(N)=O", "deprotonation_enthalpy_kj_per_mol": 1455}
{"substituent": "acetyl", "molecule": "CC(=O)C(O)C(=O)OCC(N)=O", "product": "CC(=O)C([O-])C(=O)OCC(N)=O", "deprotonation_enthalpy_kj_per_mol": 1462}
{"substituent": "amino", "molecule": "NC(=O)COC(=O)C(N)O", "product": "NC(=O)COC(=O)C(N)[O-]", "deprotonation_enthalpy_kj_per_mol": 1477}
{"substituent": "phenyl", "molecule": "NC(=O)COC(=O)C(O)c1ccccc1", "product": "NC(=O)COC(=O)C([O-])c1ccccc1", "deprotonation_enthalpy_kj_per_mol": 1484}
{"substituent": "cyclopropyl", "molecule": "NC(=O)COC(=O)C(O)C1CC1", "product": "NC(=O)COC(=O)C([O-])C1CC1", "deprotonation_enthalpy_kj_per_mol": 1499}
{"substituent": "ethyl", "molecule": "CCC(O)C(=O)OCC(N)=O", "product": "CCC([O-])C(=O)OCC(N)=O", "deprotonation_enthalpy_kj_per_mol": 1519}

**Proton affinity**

{"substituent": "hydroxy", "molecule": "COC(O)C(=O)CO", "product": "COC(O)C(=[OH+])CO", "proton_affinity_kj_per_mol": 811}
{"substituent": "H", "molecule": "COC(O)C(C)=O", "product": "COC(O)C(C)=[OH+]", "proton_affinity_kj_per_mol": 820}
{"substituent": "2-thienyl", "molecule": "COC(O)C(=O)Cc1cccs1", "product": "COC(O)C(=[OH+])Cc1cccs1", "proton_affinity_kj_per_mol": 833}
{"substituent": "isopropyl", "molecule": "COC(O)C(=O)CC(C)C", "product": "COC(O)C(=[OH+])CC(C)C", "proton_affinity_kj_per_mol": 836}
{"substituent": "dihydroxyboryl", "molecule": "COC(O)C(=O)CB(O)O", "product": "COC(O)C(=[OH+])CB(O)O", "proton_affinity_kj_per_mol": 839}
{"substituent": "tert-butyl", "molecule": "COC(O)C(=O)CC(C)(C)C", "product": "COC(O)C(=[OH+])CC(C)(C)C", "proton_affinity_kj_per_mol": 840}